Bond lengths and angles (calculated, gas phase, atoms numbered as in the SMILES, hydrogens last):

C[S@@](=O)/C(O)=C/C(=O)CC1CC1:

{"bond": "C1-S2", "length_angstrom": 1.799}
{"bond": "S2=O3", "length_angstrom": 1.477}
{"bond": "S2-C4", "length_angstrom": 1.799}
{"bond": "C4-O5", "length_angstrom": 1.323}
{"bond": "C4=C6", "length_angstrom": 1.350}
{"bond": "C6-C7", "length_angstrom": 1.453}
{"bond": "C7=O8", "length_angstrom": 1.237}
{"bond": "C7-C9", "length_angstrom": 1.504}
{"bond": "C9-C10", "length_angstrom": 1.512}
{"bond": "C10-C11", "length_angstrom": 1.500}
{"bond": "C11-C12", "length_angstrom": 1.505}
{"bond": "C12-C10", "length_angstrom": 1.502}
{"bond": "C1-H13", "length_angstrom": 1.088}
{"bond": "C1-H14", "length_angstrom": 1.088}
{"bond": "C1-H15", "length_angstrom": 1.087}
{"bond": "O5-H16", "length_angstrom": 0.998}
{"bond": "C6-H17", "length_angstrom": 1.079}
{"bond": "C9-H18", "length_angstrom": 1.089}
{"bond": "C9-H19", "length_angstrom": 1.092}
{"bond": "C10-H20", "length_angstrom": 1.081}
{"bond": "C11-H21", "length_angstrom": 1.080}
{"bond": "C11-H22", "length_angstrom": 1.079}
{"bond": "C12-H23", "length_angstrom": 1.079}
{"bond": "C12-H24", "length_angstrom": 1.080}

{"angle": "C1-S2-O3", "value_degrees": 107.7}
{"angle": "C1-S2-C4", "value_degrees": 94.3}
{"angle": "O3-S2-C4", "value_degrees": 106.6}
{"angle": "S2-C4-O5", "value_degrees": 114.2}
{"angle": "S2-C4-C6", "value_degrees": 119.9}
{"angle": "O5-C4-C6", "value_degrees": 125.9}
{"angle": "C4-C6-C7", "value_degrees": 118.9}
{"angle": "C6-C7-O8", "value_degrees": 121.1}
{"angle": "C6-C7-C9", "value_degrees": 118.3}
{"angle": "O8-C7-C9", "value_degrees": 120.7}
{"angle": "C7-C9-C10", "value_degrees": 110.5}
{"angle": "C9-C10-C11", "value_degrees": 118.9}
{"angle": "C9-C10-C12", "value_degrees": 118.5}
{"angle": "C11-C10-C12", "value_degrees": 60.2}

C[S@@](=O)/C(O)=C/C(=O)CN:

{"bond": "C1-S2", "length_angstrom": 1.799}
{"bond": "S2=O3", "length_angstrom": 1.477}
{"bond": "S2-C4", "length_angstrom": 1.800}
{"bond": "C4-O5", "length_angstrom": 1.324}
{"bond": "C4=C6", "length_angstrom": 1.349}
{"bond": "C6-C7", "length_angstrom": 1.453}
{"bond": "C7=O8", "length_angstrom": 1.235}
{"bond": "C7-C9", "length_angstrom": 1.516}
{"bond": "C9-N10", "length_angstrom": 1.443}
{"bond": "C1-H11", "length_angstrom": 1.088}
{"bond": "C1-H12", "length_angstrom": 1.088}
{"bond": "C1-H13", "length_angstrom": 1.086}
{"bond": "O5-H14", "length_angstrom": 0.994}
{"bond": "C6-H15", "length_angstrom": 1.080}
{"bond": "C9-H16", "length_angstrom": 1.093}
{"bond": "C9-H17", "length_angstrom": 1.093}
{"bond": "N10-H18", "length_angstrom": 1.011}
{"bond": "N10-H19", "length_angstrom": 1.012}

{"angle": "C1-S2-O3", "value_degrees": 107.7}
{"angle": "C1-S2-C4", "value_degrees": 94.4}
{"angle": "O3-S2-C4", "value_degrees": 106.5}
{"angle": "S2-C4-O5", "value_degrees": 114.1}
{"angle": "S2-C4-C6", "value_degrees": 119.9}
{"angle": "O5-C4-C6", "value_degrees": 126.0}
{"angle": "C4-C6-C7", "value_degrees": 119.0}
{"angle": "C6-C7-O8", "value_degrees": 121.6}
{"angle": "C6-C7-C9", "value_degrees": 117.7}
{"angle": "O8-C7-C9", "value_degrees": 120.7}
{"angle": "C7-C9-N10", "value_degrees": 116.3}

C[S@@](=O)/C(O)=C/C(=O)C[SiH3]:

{"bond": "C1-S2", "length_angstrom": 1.799}
{"bond": "S2=O3", "length_angstrom": 1.477}
{"bond": "S2-C4", "length_angstrom": 1.800}
{"bond": "C4-O5", "length_angstrom": 1.322}
{"bond": "C4=C6", "length_angstrom": 1.350}
{"bond": "C6-C7", "length_angstrom": 1.454}
{"bond": "C7=O8", "length_angstrom": 1.239}
{"bond": "C7-C9", "length_angstrom": 1.492}
{"bond": "C9-Si10", "length_angstrom": 1.888}
{"bond": "C1-H11", "length_angstrom": 1.088}
{"bond": "C1-H12", "length_angstrom": 1.088}
{"bond": "C1-H13", "length_angstrom": 1.087}
{"bond": "O5-H14", "length_angstrom": 0.999}
{"bond": "C6-H15", "length_angstrom": 1.079}
{"bond": "C9-H16", "length_angstrom": 1.089}
{"bond": "C9-H17", "length_angstrom": 1.091}
{"bond": "Si10-H18", "length_angstrom": 1.473}
{"bond": "Si10-H19", "length_angstrom": 1.474}
{"bond": "Si10-H20", "length_angstrom": 1.474}

{"angle": "C1-S2-O3", "value_degrees": 107.7}
{"angle": "C1-S2-C4", "value_degrees": 94.4}
{"angle": "O3-S2-C4", "value_degrees": 106.6}
{"angle": "S2-C4-O5", "value_degrees": 114.1}
{"angle": "S2-C4-C6", "value_degrees": 119.8}
{"angle": "O5-C4-C6", "value_degrees": 126.0}
{"angle": "C4-C6-C7", "value_degrees": 118.8}
{"angle": "C6-C7-O8", "value_degrees": 120.9}
{"angle": "C6-C7-C9", "value_degrees": 118.5}
{"angle": "O8-C7-C9", "value_degrees": 120.6}
{"angle": "C7-C9-Si10", "value_degrees": 111.3}

C[S@@](=O)/C(O)=C/C(=O)Cc1ccc([N+](=O)[O-])cc1:

{"bond": "C1-S2", "length_angstrom": 1.799}
{"bond": "S2=O3", "length_angstrom": 1.477}
{"bond": "S2-C4", "length_angstrom": 1.800}
{"bond": "C4-O5", "length_angstrom": 1.322}
{"bond": "C4=C6", "length_angstrom": 1.351}
{"bond": "C6-C7", "length_angstrom": 1.449}
{"bond": "C7=O8", "length_angstrom": 1.236}
{"bond": "C7-C9", "length_angstrom": 1.513}
{"bond": "C9-C10", "length_angstrom": 1.509}
{"bond": "C10:C11", "length_angstrom": 1.397}
{"bond": "C11:C12", "length_angstrom": 1.387}
{"bond": "C12:C13", "length_angstrom": 1.387}
{"bond": "C13-N14", "length_angstrom": 1.468}
{"bond": "N14=O15", "length_angstrom": 1.222}
{"bond": "N14-O16", "length_angstrom": 1.222}
{"bond": "C13:C17", "length_angstrom": 1.385}
{"bond": "C17:C18", "length_angstrom": 1.389}
{"bond": "C18:C10", "length_angstrom": 1.394}
{"bond": "C1-H19", "length_angstrom": 1.088}
{"bond": "C1-H20", "length_angstrom": 1.088}
{"bond": "C1-H21", "length_angstrom": 1.086}
{"bond": "O5-H22", "length_angstrom": 0.995}
{"bond": "C6-H23", "length_angstrom": 1.079}
{"bond": "C9-H24", "length_angstrom": 1.089}
{"bond": "C9-H25", "length_angstrom": 1.088}
{"bond": "C11-H26", "length_angstrom": 1.082}
{"bond": "C12-H27", "length_angstrom": 1.078}
{"bond": "C17-H28", "length_angstrom": 1.078}
{"bond": "C18-H29", "length_angstrom": 1.082}

{"angle": "C1-S2-O3", "value_degrees": 107.8}
{"angle": "C1-S2-C4", "value_degrees": 94.3}
{"angle": "O3-S2-C4", "value_degrees": 106.4}
{"angle": "S2-C4-O5", "value_degrees": 114.3}
{"angle": "S2-C4-C6", "value_degrees": 119.7}
{"angle": "O5-C4-C6", "value_degrees": 126.0}
{"angle": "C4-C6-C7", "value_degrees": 118.9}
{"angle": "C6-C7-O8", "value_degrees": 121.8}
{"angle": "C6-C7-C9", "value_degrees": 118.0}
{"angle": "O8-C7-C9", "value_degrees": 120.1}
{"angle": "C7-C9-C10", "value_degrees": 108.9}
{"angle": "C9-C10-C11", "value_degrees": 119.6}
{"angle": "C9-C10-C18", "value_degrees": 121.0}
{"angle": "C11-C10-C18", "value_degrees": 119.4}

C[S@@](=O)CC(=O)/C=C(/O)[S@@](C)=O:

{"bond": "C1-S2", "length_angstrom": 1.796}
{"bond": "S2=O3", "length_angstrom": 1.479}
{"bond": "S2-C4", "length_angstrom": 1.828}
{"bond": "C4-C5", "length_angstrom": 1.505}
{"bond": "C5=O6", "length_angstrom": 1.230}
{"bond": "C5-C7", "length_angstrom": 1.447}
{"bond": "C7=C8", "length_angstrom": 1.349}
{"bond": "C8-O9", "length_angstrom": 1.313}
{"bond": "C8-S10", "length_angstrom": 1.833}
{"bond": "S10-C11", "length_angstrom": 1.803}
{"bond": "S10=O12", "length_angstrom": 1.502}
{"bond": "C1-H13", "length_angstrom": 1.088}
{"bond": "C1-H14", "length_angstrom": 1.089}
{"bond": "C1-H15", "length_angstrom": 1.087}
{"bond": "C4-H16", "length_angstrom": 1.089}
{"bond": "C4-H17", "length_angstrom": 1.090}
{"bond": "C7-H18", "length_angstrom": 1.080}
{"bond": "O9-H19", "length_angstrom": 1.000}
{"bond": "C11-H20", "length_angstrom": 1.084}
{"bond": "C11-H21", "length_angstrom": 1.087}
{"bond": "C11-H22", "length_angstrom": 1.087}

{"angle": "C1-S2-O3", "value_degrees": 107.0}
{"angle": "C1-S2-C4", "value_degrees": 97.3}
{"angle": "O3-S2-C4", "value_degrees": 107.6}
{"angle": "S2-C4-C5", "value_degrees": 113.3}
{"angle": "C4-C5-O6", "value_degrees": 119.7}
{"angle": "C4-C5-C7", "value_degrees": 117.5}
{"angle": "O6-C5-C7", "value_degrees": 122.7}
{"angle": "C5-C7-C8", "value_degrees": 119.7}
{"angle": "C7-C8-O9", "value_degrees": 125.2}
{"angle": "C7-C8-S10", "value_degrees": 125.7}
{"angle": "O9-C8-S10", "value_degrees": 109.1}
{"angle": "C8-S10-C11", "value_degrees": 96.7}
{"angle": "C8-S10-O12", "value_degrees": 98.6}
{"angle": "C11-S10-O12", "value_degrees": 104.7}